Calculated bond dissociation enthalpies (gas phase, 298.15 K, from a machine-learned potential, ±0.4 kcal/mol):

**COCNCN**

bond: radicals formed; bond dissociation enthalpy (kcal/mol)
- C-O: [CH3] (methyl radical) + NCNC[O]; 83.5
- C-O: C[O] (methoxy radical) + [CH2]NCN; 83.3
- C-N: [CH2]OC + [NH]CN; 84.0
- C-N: COC[NH] + [CH2]N; 80.4
- C-N: [CH2]NCOC + [NH2] (amino radical); 83.0
- C-H: [CH2]OCNCN + [H] (hydrogen atom); 95.8
- C-H: CO[CH]NCN + [H] (hydrogen atom); 95.1
- N-H: COC[N]CN + [H] (hydrogen atom); 97.1
- C-H: COCN[CH]N + [H] (hydrogen atom); 91.7
- N-H: COCNC[NH] + [H] (hydrogen atom); 100.9

**COCNCN(C)C**

- C-O: [CH3] (methyl radical) + CN(C)CNC[O]; 82.5
- C-O: C[O] (methoxy radical) + [CH2]NCN(C)C; 82.7
- C-N: [CH2]OC + CN(C)C[NH]; 84.4
- C-N: COC[NH] + [CH2]N(C)C; 78.7
- C-N: [CH2]NCOC + C[N]C; 76.0
- C-N: C[N]CNCOC + [CH3] (methyl radical); 79.8
- C-H: [CH2]OCNCN(C)C + [H] (hydrogen atom); 95.7
- C-H: CO[CH]NCN(C)C + [H] (hydrogen atom); 94.7
- N-H: COC[N]CN(C)C + [H] (hydrogen atom); 97.0
- C-H: COCN[CH]N(C)C + [H] (hydrogen atom); 91.6
- C-H: [CH2]N(C)CNCOC + [H] (hydrogen atom); 92.5